Calculated positions (Å), displacements from the relaxed shape (Å), forces (eV/Å, ±0.009) and work on the way back, half of force times distance (eV), distorted molecules. Atoms in the order of the SMILES, hydrogens last

**O=C(CBr)[C@@H](O)Br**

atom x y z dx dy dz Fx Fy Fz work
O1 -0.95 1.39 0.50 0.00 0.02 -0.01 0.65 -0.98 -0.25 0.01
C2 -0.34 0.46 0.01 0.00 0.01 0.00 -0.18 0.41 0.11 0.00
C3 -0.38 0.16 -1.48 0.00 0.00 -0.01 0.29 -0.43 0.49 0.00
Br4 1.38 0.68 -2.19 0.03 0.01 0.00 -0.55 -0.16 0.17 0.01
C5 0.52 -0.46 0.92 0.03 -0.01 0.01 -3.03 1.43 1.97 0.04
O6 0.70 0.10 2.17 0.00 0.00 0.05 0.06 -0.51 -1.16 0.03
Br7 -0.59 -2.18 1.01 0.03 -0.06 0.01 0.25 0.51 -0.06 0.01
H8 -1.15 0.78 -1.94 -0.02 0.01 0.01 0.16 -0.12 -0.10 0.00
H9 -0.51 -0.92 -1.66 0.00 -0.03 0.02 0.07 0.71 -0.06 0.01
H10 1.38 -0.79 0.50 -0.04 0.00 0.04 2.30 -0.74 -0.93 0.06
H11 0.01 0.77 2.29 0.03 0.03 0.03 -0.02 -0.13 -0.17 0.00

Sum of the work: 0.18 eV. Energy above the relaxed shape: 0.17 eV

**FC(F)(F)c1ccc([C@@H]2CC[C@H]2C2CC2)cc1**

atom x y z dx dy dz Fx Fy Fz work
F1 0.57 -3.58 -3.65 0.02 -0.01 0.01 0.11 0.70 -0.65 0.01
C2 -0.10 -3.97 -2.56 0.02 0.00 0.00 -1.77 1.25 -1.52 0.02
F3 -1.33 -4.34 -2.96 0.02 -0.03 0.01 -0.46 0.53 -0.23 0.01
F4 0.45 -5.05 -2.21 -0.04 0.03 -0.09 1.78 -2.48 1.87 0.16
C5 -0.16 -2.88 -1.55 -0.01 0.02 -0.04 1.32 -0.34 1.42 0.04
C6 0.85 -2.79 -0.59 -0.03 0.01 0.00 1.22 -1.19 -0.66 0.02
C7 0.90 -1.78 0.33 0.04 0.00 -0.03 -1.58 0.99 0.42 0.04
C8 -0.16 -0.85 0.41 0.01 0.00 0.02 -0.80 0.86 -0.81 0.01
C9 -0.15 0.28 1.40 0.02 0.02 0.01 -0.57 -0.52 -1.39 0.02
C10 -1.40 0.55 2.22 0.03 -0.01 -0.02 -1.23 0.33 0.03 0.02
C11 -1.06 2.04 2.12 0.01 -0.02 -0.03 -1.20 2.27 2.05 0.06
C12 -0.26 1.77 0.90 -0.03 0.04 0.00 2.57 -0.80 -0.22 0.05
C13 1.08 2.49 0.67 0.03 0.03 0.02 -2.38 -0.36 -1.87 0.06
C14 1.02 3.72 -0.21 -0.04 0.05 0.03 2.19 -2.98 0.24 0.11
C15 1.69 2.35 -0.69 0.00 -0.03 0.02 -1.02 1.61 0.95 0.01
C16 -1.21 -0.92 -0.54 -0.01 0.04 0.01 2.82 -2.61 0.06 0.07
C17 -1.16 -1.96 -1.48 0.03 0.01 0.02 -2.67 0.88 -1.48 0.05
H18 1.68 -3.52 -0.58 0.00 0.00 0.02 -0.54 0.27 -0.18 0.00
H19 1.65 -1.71 1.07 -0.01 0.00 -0.01 0.69 -0.13 0.31 0.01
H20 0.68 0.15 2.03 -0.01 0.00 -0.03 1.07 0.14 0.82 0.02
H21 -1.48 0.12 3.20 0.01 0.02 -0.03 0.16 -0.30 0.60 0.01
H22 -2.35 0.31 1.71 -0.01 -0.03 0.02 0.56 0.06 -0.09 0.00
H23 -1.89 2.79 2.03 -0.01 0.01 -0.02 0.69 -0.88 0.10 0.01
H24 -0.44 2.39 3.01 -0.01 0.02 0.03 -0.56 -0.57 -1.20 0.02
H25 -0.84 1.79 -0.01 0.02 0.00 -0.02 -0.34 0.13 -0.31 0.00
H26 1.73 2.50 1.48 0.00 0.02 -0.02 0.98 0.06 1.37 0.01
H27 0.14 3.94 -0.68 0.02 -0.02 0.00 -1.62 0.60 -0.71 0.02
H28 1.72 4.47 0.01 0.00 -0.01 -0.01 0.58 1.13 0.14 0.01
H29 1.15 1.82 -1.45 -0.01 0.01 0.01 -0.17 -0.30 -0.18 0.00
H30 2.75 2.31 -0.75 -0.01 -0.03 0.02 0.50 0.08 -0.11 0.00
H31 -2.02 -0.28 -0.58 0.00 -0.03 -0.03 -1.43 1.41 0.21 0.02
H32 -2.01 -2.05 -2.23 -0.01 0.00 -0.01 1.09 0.16 0.99 0.01

Sum of the work: 0.92 eV. Energy above the relaxed shape: 0.89 eV

**CC(=O)OC[C@@H](N)Br**

atom x y z dx dy dz Fx Fy Fz work
C1 -0.57 2.62 -0.03 0.04 0.01 0.02 -1.68 -0.29 -2.02 0.06
C2 0.10 1.30 -0.43 0.02 -0.03 -0.02 -0.91 1.98 2.45 0.06
O3 0.29 0.93 -1.53 -0.04 -0.02 -0.01 0.48 -0.88 -1.95 -0.01
O4 0.43 0.65 0.71 0.02 0.01 0.00 0.37 -1.09 -0.37 0.00
C5 1.07 -0.63 0.49 0.01 -0.01 -0.01 -0.24 0.08 2.29 0.01
C6 0.07 -1.78 0.51 0.04 -0.05 0.03 0.19 1.19 -4.09 0.09
N7 -0.92 -1.57 -0.53 0.01 0.00 -0.01 0.47 -0.61 1.23 0.00
Br8 1.17 -3.43 0.30 0.01 -0.02 0.00 -0.04 0.04 0.08 0.00
H9 -1.47 2.39 0.56 0.02 0.00 0.00 0.55 0.10 -0.15 -0.01
H10 0.07 3.26 0.52 0.01 0.03 -0.03 0.64 0.39 0.55 0.00
H11 -0.93 3.16 -0.97 -0.04 0.03 -0.02 0.62 -0.74 1.22 0.04
H12 1.76 -0.75 1.35 0.03 0.01 0.01 -0.30 0.12 -0.69 0.01
H13 1.59 -0.61 -0.43 -0.03 -0.01 0.00 0.66 -0.03 -1.04 0.01
H14 -0.40 -1.88 1.41 0.03 0.01 -0.03 -1.17 -0.42 2.52 0.06
H15 -1.59 -2.34 -0.57 0.01 -0.02 -0.01 0.33 0.34 -0.14 0.00
H16 -0.53 -1.35 -1.44 0.01 0.02 -0.01 0.02 -0.18 0.11 0.00

Sum of the work: 0.32 eV. Energy above the relaxed shape: 0.34 eV

**FC(F)(F)c1ccc([C@@H]2C=CC3=CC=C[C@@H]32)cc1**

atom x y z dx dy dz Fx Fy Fz work
F1 3.08 1.95 -3.09 0.00 0.00 0.00 -0.14 -0.33 -0.62 0.00
C2 2.63 2.69 -2.05 0.00 0.00 0.00 -3.52 -0.84 -2.37 0.00
F3 2.27 3.87 -2.55 0.00 0.00 0.00 -0.45 0.40 -0.43 0.00
F4 3.60 2.88 -1.31 -0.08 -0.02 -0.06 4.54 0.89 3.58 0.30
C5 1.50 2.01 -1.34 0.00 0.00 0.00 -0.39 -0.07 -0.23 0.00
C6 1.77 1.12 -0.30 0.00 0.00 0.00 0.00 0.02 -0.01 0.00
C7 0.72 0.46 0.32 0.00 0.00 0.00 0.00 0.01 0.00 0.00
C8 -0.60 0.66 -0.09 0.00 0.00 0.00 0.00 -0.01 0.01 0.00
C9 -1.73 -0.09 0.57 0.00 0.00 0.00 0.03 0.00 0.00 0.00
C10 -1.75 0.10 2.08 0.00 0.00 0.00 0.00 -0.03 0.00 0.00
C11 -1.29 -0.98 2.74 0.00 0.00 0.00 -0.01 0.01 -0.03 0.00
C12 -0.96 -2.01 1.77 0.00 0.00 0.00 -0.01 0.01 0.02 0.00
C13 -0.04 -2.98 1.57 0.00 0.00 0.00 0.00 0.00 0.01 0.00
C14 0.04 -3.23 0.13 0.00 0.00 0.00 0.04 -0.06 -0.01 0.00
C15 -0.79 -2.40 -0.54 0.00 0.00 0.00 -0.05 0.04 -0.01 0.00
C16 -1.59 -1.63 0.46 0.00 0.00 0.00 0.02 -0.01 -0.02 0.00
C17 -0.85 1.55 -1.13 0.00 0.00 0.00 0.01 0.02 -0.01 0.00
C18 0.19 2.23 -1.76 0.00 0.00 0.00 -0.06 -0.07 0.06 0.00
H19 2.79 0.96 0.02 0.00 0.00 0.00 0.01 -0.02 0.01 0.00
H20 0.93 -0.23 1.13 0.00 0.00 0.00 0.00 0.00 0.00 0.00
H21 -2.66 0.26 0.12 0.00 0.00 0.00 -0.02 0.00 0.00 0.00
H22 -2.05 1.03 2.54 0.00 0.00 0.00 0.00 0.01 0.01 0.00
H23 -1.14 -1.04 3.81 0.00 0.00 0.00 0.01 0.00 0.02 0.00
H24 0.60 -3.43 2.32 0.00 0.00 0.00 0.01 0.00 0.00 0.00
H25 0.69 -3.97 -0.32 0.00 0.00 0.00 -0.01 0.02 0.01 0.00
H26 -0.97 -2.41 -1.61 0.00 0.00 0.00 0.01 0.00 0.01 0.00
H27 -2.61 -2.04 0.45 0.00 0.00 0.00 -0.02 -0.01 0.00 0.00
H28 -1.86 1.72 -1.45 0.00 0.00 0.00 -0.02 0.00 0.00 0.00
H29 -0.01 2.92 -2.56 0.00 0.00 0.00 0.01 -0.01 0.00 0.00

Sum of the work: 0.30 eV. Energy above the relaxed shape: 0.28 eV

**C/N=C(\CCC(=O)O)S(C)(=O)=O**

atom x y z dx dy dz Fx Fy Fz work
C1 -0.68 2.25 -1.13 0.01 -0.01 -0.01 0.53 0.69 -0.39 0.00
N2 0.46 1.36 -0.91 0.04 0.02 -0.02 -1.27 -2.11 0.37 0.05
C3 0.17 0.12 -0.64 -0.01 -0.01 -0.01 1.11 2.11 -0.42 0.01
C4 -1.15 -0.63 -0.58 -0.02 -0.01 0.00 -0.20 1.40 0.83 0.01
C5 -1.38 -1.34 0.76 0.00 -0.01 0.01 0.27 1.05 -0.15 0.01
C6 -1.47 -0.36 1.92 0.00 -0.01 0.02 0.21 -0.58 -1.33 0.01
O7 -1.49 0.84 1.78 -0.01 -0.01 -0.01 -0.08 -0.44 0.64 0.00
O8 -1.54 -1.02 3.09 0.02 -0.04 0.01 -0.10 1.61 0.52 0.03
S9 1.65 -0.84 -0.32 0.03 0.05 -0.01 -2.32 -4.03 -0.46 0.13
C10 2.98 0.05 -0.86 -0.01 -0.02 0.00 0.72 1.76 -0.18 0.02
O11 1.75 -1.05 1.10 0.03 0.01 -0.01 0.11 0.29 0.00 0.00
O12 1.49 -2.06 -1.16 0.00 0.00 -0.02 0.46 2.24 1.23 0.01
H13 -1.24 2.35 -0.23 0.02 -0.02 -0.03 -0.34 -0.04 0.53 0.01
H14 -0.29 3.24 -1.39 0.00 0.02 0.03 -0.10 -0.26 -0.04 0.00
H15 -1.35 1.92 -1.93 0.00 0.02 -0.02 0.08 -0.13 -0.07 0.00
H16 -1.98 0.09 -0.77 -0.05 0.02 0.01 0.68 -0.56 0.07 0.02
H17 -1.12 -1.35 -1.36 -0.01 0.02 0.01 -0.08 -0.68 -0.66 0.01
H18 -2.29 -1.89 0.72 0.03 -0.02 0.01 -0.76 -0.40 -0.01 0.01
H19 -0.61 -2.05 0.97 0.00 0.01 -0.02 0.51 -0.39 0.20 0.00
H20 -1.59 -0.28 3.74 0.02 0.01 -0.01 0.03 -0.83 -0.16 0.00
H21 3.01 1.01 -0.34 0.00 0.01 -0.02 0.01 -0.32 -0.10 0.00
H22 2.90 0.20 -1.91 -0.01 -0.03 0.02 -0.07 0.14 -0.70 0.01
H23 3.83 -0.54 -0.64 -0.03 0.01 -0.02 0.61 -0.50 0.29 0.01

Sum of the work: 0.36 eV. Energy above the relaxed shape: 0.37 eV